## Reaction thermochemistry (computed, gas phase, 298.15 K, ±0.7 kcal/mol)

reaction: type; reaction enthalpy (kcal/mol)
CC(=O)COC(=O)C(O)C=O + water, O = CC(=O)CO + O=CC(O)C(=O)O: hydrolysis of the C(=O)-O bond; -0.3
C#CCOP(=O)(O)OP(=O)(O)O + water, O = hydroxymethylacetylene, C#CCO + O=P(O)(O)OP(=O)(O)O: hydrolysis of the phosphate; 1.3
O=CC1CC(C(=O)O)C1 + hydrogen peroxide, OO = O=C(O)C1CC(C(=O)O)C1 + water, O: oxidation of the C(=O)-H group with hydrogen peroxide; -88.5
COC(=O)CNC(=O)C(N)N + methane, C = CCNC(=O)C(N)N + methyl formate, COC=O: exchange of groups with methane; 8.3